Computed geometry and vibrations (gas phase, Å, at the energy minimum)

FC[C@@H]1C=C[C@H](Br)C=C1, C7H8BrF

Harmonic vibrations (cm^-1): 28, 113, 161, 182, 236, 281, 382, 458, 486, 570, 582, 666, 759, 801, 844, 912, 950, 999, 1004, 1007, 1055, 1069, 1116, 1134, 1172, 1189, 1224, 1258, 1304, 1366, 1389, 1415, 1430, 1448, 1518, 1680, 1725, 3016, 3055, 3108, 3117, 3163, 3179, 3192, 3198
Zero-point energy: 84.3 kcal/mol
Entropy at 298.15 K (vibrations below 60 cm^-1 counted as 60): 391.7 J/(mol K)
Rotational constants (GHz): 2.318, 0.554, 0.532

17
C7H8BrF
H 2.16 -0.97 -0.10
H 1.82 -0.02 2.10
H -2.41 0.52 1.24
C 1.18 -0.60 0.19
C -1.25 -0.29 -0.30
C 1.00 -0.08 1.40
H 0.03 -1.74 -1.19
H 1.44 -0.14 -2.43
C -0.31 0.44 1.86
C 0.09 -0.70 -0.84
H -2.10 -0.42 -0.96
F -0.46 -0.07 -3.07
Br -0.12 2.40 2.18
C -1.43 0.23 0.91
H -0.55 0.09 2.86
C 0.46 0.14 -2.05
H 0.45 1.20 -1.80

FC[C@@H]1C=C[C@@H](Br)C=C1, C7H8BrF

Harmonic vibrations (cm^-1): 38, 105, 134, 161, 252, 320, 384, 429, 482, 577, 584, 670, 761, 802, 840, 914, 952, 992, 1004, 1010, 1053, 1070, 1121, 1136, 1171, 1188, 1225, 1258, 1301, 1361, 1386, 1414, 1428, 1448, 1518, 1679, 1725, 3006, 3054, 3105, 3115, 3161, 3178, 3192, 3197
Zero-point energy: 84.2 kcal/mol
Entropy at 298.15 K (vibrations below 60 cm^-1 counted as 60): 393.2 J/(mol K)
Rotational constants (GHz): 3.681, 0.470, 0.438

17
C7H8BrF
H 0.85 -1.88 1.17
C -1.62 0.51 0.20
H 2.24 0.36 -0.38
C -1.09 -0.59 -0.34
H 1.29 2.37 0.58
H -1.01 2.05 1.56
F 2.19 -2.26 -0.28
C 0.65 1.54 0.31
H -1.74 -1.43 -0.58
C -0.80 1.70 0.55
Br -1.45 3.24 -0.54
C 0.37 -0.76 -0.62
H 0.28 -2.89 -0.19
H -2.68 0.58 0.38
C 0.87 -2.01 0.09
H 0.50 -0.95 -1.69
C 1.18 0.43 -0.23

CP(C)[C@H](C#N)S(=O)(=O)c1cc2cc(Cl)cc(Cl)c2c2n[nH]cc12, C15H12Cl2N3O2PS

Harmonic vibrations (cm^-1): 24, 30, 43, 60, 77, 95, 107, 131, 142, 161, 171, 180, 185, 190, 201, 218, 224, 229, 249, 269, 286, 301, 305, 329, 356, 389, 398, 426, 435, 484, 494, 526, 550, 571, 573, 590, 608, 619, 639, 681, 682, 695, 710, 718, 731, 796, 808, 834, 840, 851, 876, 891, 897, 914, 926, 938, 951, 976, 977, 1013, 1068, 1089, 1108, 1130, 1163, 1186, 1223, 1228, 1244, 1258, 1302, 1323, 1332, 1339, 1387, 1392, 1404, 1422, 1443, 1463, 1467, 1478, 1481, 1489, 1508, 1570, 1590, 1639, 1653, 2277, 3030, 3034, 3059, 3120, 3121, 3131, 3138, 3202, 3207, 3222, 3287, 3664
Zero-point energy: 156.5 kcal/mol
Entropy at 298.15 K (vibrations below 60 cm^-1 counted as 60): 658.2 J/(mol K)
Rotational constants (GHz): 0.275, 0.129, 0.108

36
C15H12Cl2N3O2PS
S -2.35 0.14 1.35
C 1.09 -1.90 0.48
H -2.54 2.39 1.74
C -0.94 4.24 0.37
H -1.19 -1.25 -3.46
H -2.05 -0.52 -1.36
O -3.48 0.27 0.50
C -0.69 1.90 2.57
H 2.62 -3.18 -3.75
C 2.01 -2.64 -1.78
C -0.30 -1.64 -2.99
H -0.37 4.38 1.29
C -1.19 -0.90 -0.84
N 0.14 1.99 3.38
C 0.04 -1.26 1.20
Cl 0.51 -2.34 -5.46
C 0.69 -2.22 -3.74
P -1.02 2.49 -0.16
H 1.24 2.63 -0.88
H -1.95 4.64 0.50
H -0.03 -0.95 3.42
O -2.47 -0.38 2.68
H -0.46 4.81 -0.43
C 1.02 -2.05 -0.96
Cl 3.46 -3.28 -1.13
N 2.07 -2.29 1.30
C -0.14 -1.54 -1.60
C 0.76 2.08 -0.07
C 1.85 -2.73 -3.15
H 2.22 -2.10 3.31
C -1.65 1.80 1.49
H 1.22 2.37 0.88
C -1.10 -0.76 0.51
N 1.64 -1.91 2.51
C 0.44 -1.30 2.52
H 0.92 1.02 -0.24

NC(=O)c1cnc(OCCCO)nc1S(N)(=O)=O, C8H12N4O5S

Harmonic vibrations (cm^-1): 24, 31, 40, 73, 85, 95, 100, 136, 175, 183, 227, 238, 244, 251, 262, 267, 315, 333, 339, 414, 431, 443, 466, 485, 506, 525, 582, 609, 621, 642, 682, 703, 735, 761, 776, 805, 824, 894, 906, 926, 985, 1005, 1036, 1097, 1102, 1107, 1108, 1131, 1133, 1203, 1215, 1222, 1241, 1258, 1289, 1328, 1338, 1374, 1407, 1408, 1416, 1426, 1459, 1472, 1491, 1522, 1532, 1573, 1606, 1626, 1652, 1749, 3023, 3053, 3068, 3080, 3106, 3141, 3202, 3532, 3556, 3638, 3706, 3864
Zero-point energy: 142.4 kcal/mol
Entropy at 298.15 K (vibrations below 60 cm^-1 counted as 60): 572.9 J/(mol K)
Rotational constants (GHz): 0.664, 0.202, 0.170

30
C8H12N4O5S
S 0.70 -2.79 -1.83
H -1.26 0.16 3.60
H -3.16 1.37 2.55
C 0.84 1.25 -1.70
C -2.22 1.88 2.76
H -1.90 2.52 0.72
C 2.01 -0.11 -3.37
H -0.43 2.44 1.70
H 0.02 -3.47 0.16
N -0.23 -0.83 -0.35
H -1.23 -3.41 -0.95
C -1.39 1.97 1.51
O -0.34 1.92 4.19
H 0.16 1.46 4.87
C -1.51 1.18 3.90
C -0.41 0.45 -0.01
O 1.92 0.77 -4.21
H -2.17 1.13 4.77
O 0.17 -2.96 -3.14
N 2.90 -1.12 -3.45
H 3.43 -1.19 -4.31
C 0.54 -1.05 -1.41
N -0.25 -3.60 -0.80
H 2.94 -1.87 -2.78
H 1.23 2.09 -2.25
C 1.14 -0.04 -2.15
H -2.46 2.90 3.07
O -1.17 0.61 1.06
O 2.05 -3.15 -1.52
N 0.08 1.51 -0.64